Enthalpies of isomers (computed, gas phase, 298.15 K):

**C14H19NO2 (±0.03 eV)**

| isomer | enthalpy above the lowest of these (eV) |
| --- | --- |
| C=C[C@H](CCO)N/C=C\c1ccc(OC)cc1 | 0.000 |
| C=C[C@H](O/C=C\c1ccc(OC)cc1)N(C)C | 0.527 |
| C=C[C@H](O/C=C/N(C)C)c1ccc(OC)cc1 | 0.869 |

**C7H11N2P (±0.009 eV)**

| isomer | enthalpy above the lowest of these (eV) |
| --- | --- |
| CP(C)/C=C/C=N/CC#N | 0.000 |
| CP(C)/C=C\C=N\CC#N | 0.057 |
| CP(C)/C=C/C=N\CC#N | 0.097 |
| CP(C)/C=C\C=N/CC#N | 0.211 |

**C4H6ClF3O3 (±0.02 eV)**

| isomer | enthalpy above the lowest of these (eV) |
| --- | --- |
| O[C@H](Cl)[C@H](O)COC(F)(F)F | 0.000 |
| CO[C@](O)(Cl)COC(F)(F)F | 0.214 |
| FC(F)(F)OCOCOCCl | 0.695 |